Bond dissociation enthalpy by substituent (calculated, isolated molecules, 298.15 K, from a machine-learned potential, ±1.9 kJ/mol):

substituent	molecule	product	bond dissociation enthalpy (kJ/mol)
fluoro	COC(CF)(CF)OC	[CH2]OC(CF)(CF)OC + [H]	397
4-methylphenyl	COC(CF)(Cc1ccc(C)cc1)OC	[CH2]OC(CF)(Cc1ccc(C)cc1)OC + [H]	401
methylsulfonyl	COC(CF)(CS(C)(=O)=O)OC	[CH2]OC(CF)(CS(C)(=O)=O)OC + [H]	404
carboxy	COC(CF)(CC(=O)O)OC	[CH2]OC(CF)(CC(=O)O)OC + [H]	404
H	COC(C)(CF)OC	[CH2]OC(C)(CF)OC + [H]	405
fluoromethyl	COC(CF)(CCF)OC	[CH2]OC(CF)(CCF)OC + [H]	407

substituent	molecule	product	bond dissociation enthalpy (kJ/mol)
isopropyl	CC(C)c1ccc(C(N)=O)cc1	CC(C)c1c[c]c(C(N)=O)cc1 + [H]	462
cyclopropyl	NC(=O)c1ccc(C2CC2)cc1	NC(=O)c1[c]cc(C2CC2)cc1 + [H]	463
cyclobutyl	NC(=O)c1ccc(C2CCC2)cc1	NC(=O)c1[c]cc(C2CCC2)cc1 + [H]	463
isopropenyl	C=C(C)c1ccc(C(N)=O)cc1	C=C(C)c1c[c]c(C(N)=O)cc1 + [H]	463
methoxy	COc1ccc(C(N)=O)cc1	COc1c[c]c(C(N)=O)cc1 + [H]	463
phenyl	NC(=O)c1ccc(-c2ccccc2)cc1	NC(=O)c1[c]cc(-c2ccccc2)cc1 + [H]	463
H	carbamoylbenzene (NC(=O)c1ccccc1)	NC(=O)c1[c]cccc1 + [H]	463
fluoromethyl	NC(=O)c1ccc(CF)cc1	NC(=O)c1[c]cc(CF)cc1 + [H]	464
vinyl	C=Cc1ccc(C(N)=O)cc1	C=Cc1c[c]c(C(N)=O)cc1 + [H]	464
acetoxy	CC(=O)Oc1ccc(C(N)=O)cc1	CC(=O)Oc1c[c]c(C(N)=O)cc1 + [H]	465
fluoro	NC(=O)c1ccc(F)cc1	NC(=O)c1[c]cc(F)cc1 + [H]	465
methoxycarbonyl	COC(=O)c1ccc(C(N)=O)cc1	COC(=O)c1c[c]c(C(N)=O)cc1 + [H]	465
methylsulfonyl	CS(=O)(=O)c1ccc(C(N)=O)cc1	CS(=O)(=O)c1c[c]c(C(N)=O)cc1 + [H]	466
cyano	N#Cc1ccc(C(N)=O)cc1	N#Cc1c[c]c(C(N)=O)cc1 + [H]	467
formyl	NC(=O)c1ccc(C=O)cc1	NC(=O)c1[c]cc(C=O)cc1 + [H]	483

substituent	molecule	product	bond dissociation enthalpy (kJ/mol)
acetyl	CC(=O)CNCC(C)=O	CC(=O)[CH]NCC(C)=O + [H]	318
ethynyl	C#CCNCC(C)=O	C#C[CH]NCC(C)=O + [H]	336
methoxycarbonyl	COC(=O)CNCC(C)=O	COC(=O)[CH]NCC(C)=O + [H]	337
cyano	CC(=O)CNCC#N	CC(=O)CN[CH]C#N + [H]	342
carbamoyl	CC(=O)CNCC(N)=O	CC(=O)CN[CH]C(N)=O + [H]	360
methylthio	CSCNCC(C)=O	CS[CH]NCC(C)=O + [H]	379
mercapto	CC(=O)CNCS	CC(=O)CN[CH]S + [H]	379
cyclopropyl	CC(=O)CNCC1CC1	CC(=O)CN[CH]C1CC1 + [H]	382
benzyl	CC(=O)CNCCc1ccccc1	CC(=O)CN[CH]Cc1ccccc1 + [H]	382
isopropyl	CC(=O)CNCC(C)C	CC(=O)CN[CH]C(C)C + [H]	383
methylsulfonyl	CC(=O)CNCS(C)(=O)=O	CC(=O)CN[CH]S(C)(=O)=O + [H]	384
tert-butyl	CC(=O)CNCC(C)(C)C	CC(=O)CN[CH]C(C)(C)C + [H]	385
H	CNCC(C)=O	[CH2]NCC(C)=O + [H]	385
amino	CC(=O)CNCN	CC(=O)CN[CH]N + [H]	387
dimethylamino	CC(=O)CNCN(C)C	CC(=O)CN[CH]N(C)C + [H]	389
hydroxymethyl	CC(=O)CNCCO	CC(=O)CN[CH]CO + [H]	395
hydroxy	CC(=O)CNCO	CC(=O)CN[CH]O + [H]	395
acetoxy	CC(=O)CNCOC(C)=O	CC(=O)CN[CH]OC(C)=O + [H]	401
bromo	CC(=O)CNCBr	CC(=O)CN[CH]Br + [H]	404
fluoro	CC(=O)CNCF	CC(=O)CN[CH]F + [H]	411